Calculated positions (bohr), relaxed molecules. Atoms in the order of the SMILES, hydrogens last

atom x y z
C1 3.488 0.321 1.001
C2 1.262 -0.423 -0.603
O3 1.465 -1.514 -2.604
N4 -1.057 0.273 0.365
C5 -3.305 -0.217 -0.956
F6 -4.330 1.960 -1.885
Cl7 -5.604 -1.595 1.063
H8 4.248 2.093 0.281
H9 2.988 0.572 2.979
H10 4.935 -1.122 0.822
H11 -1.169 1.143 2.046
H12 -2.919 -1.495 -2.508

Bonds of each atom but hydrogen, with their lengths:
C1: C2 2.843, H8 2.058, H9 2.056, H10 2.051
C2: C1 2.843, O3 2.288, N4 2.608
O3: C2 2.288
N4: C2 2.608, C5 2.653, H11 1.896
C5: N4 2.653, F6 2.579, Cl7 3.356, H12 2.047
F6: C5 2.579
Cl7: C5 3.356

Double bond: C2=O3

SMILES: CC(=O)N[C@H](F)Cl


atom x y z
C1 9.197 -2.747 -1.227
C2 7.369 -3.658 0.248
C3 5.811 -2.106 2.032
S4 2.429 -2.562 1.499
C5 2.223 -1.610 -1.660
C6 0.165 -0.724 -2.856
C7 -2.374 -0.276 -1.867
C8 -3.392 -1.552 0.222
C9 -5.796 -1.008 1.094
C10 -7.264 0.828 -0.098
O11 -9.591 1.235 0.910
C12 -11.125 3.062 -0.288
C13 -6.314 2.085 -2.205
C14 -3.899 1.511 -3.066
C15 6.415 0.667 2.001
C16 6.339 2.157 4.315
O17 8.705 1.398 3.234
H18 10.247 -3.986 -2.462
H19 9.721 -0.774 -1.204
H20 6.915 -5.653 0.203
H21 6.070 -2.816 3.953
H22 3.966 -1.821 -2.712
H23 0.440 -0.219 -4.823
H24 -2.327 -3.024 1.150
H25 -6.584 -2.001 2.696
H26 -10.236 4.922 -0.253
H27 -12.874 3.122 0.779
H28 -11.528 2.533 -2.241
H29 -7.416 3.495 -3.183
H30 -3.174 2.496 -4.707
H31 6.070 1.627 0.222
H32 5.947 4.161 4.213
H33 5.859 1.232 6.076

Bonds of each atom but hydrogen, with their lengths:
C1: C2 2.519, H18 2.040, H19 2.042
C2: C1 2.519, C3 2.832, H20 2.047
C3: C2 2.832, S4 3.454, C15 2.838, H21 2.064
S4: C3 3.454, C5 3.306
C5: S4 3.306, C6 2.540, H22 2.047
C6: C5 2.540, C7 2.761, H23 2.049
C7: C6 2.761, C8 2.651, C14 2.638
C8: C7 2.651, C9 2.614, H24 2.040
C9: C8 2.614, C10 2.636, H25 2.043
C10: C9 2.636, O11 2.568, C13 2.631
O11: C10 2.568, C12 2.670
C12: O11 2.670, H26 2.062, H27 2.050, H28 2.063
C13: C10 2.631, C14 2.627, H29 2.039
C14: C7 2.638, C13 2.627, H30 2.047
C15: C3 2.838, C16 2.753, O17 2.702, H31 2.051
C16: C15 2.753, O17 2.710, H32 2.045, H33 2.046
O17: C15 2.702, C16 2.710

Double bonds: C1=C2, C5=C6
Aromatic bonds: C7:C8, C7:C14, C8:C9, C9:C10, C10:C13, C13:C14

SMILES: C=C[C@H](S/C=C\c1ccc(OC)cc1)[C@H]1CO1


atom x y z
C1 2.185 -3.181 1.207
Si2 1.396 0.186 1.897
C3 4.312 1.896 2.870
C4 -1.080 0.409 4.405
C5 0.309 1.848 -1.080
C6 1.793 1.046 -3.440
O7 3.971 1.097 -4.082
N8 -0.362 0.177 -4.603
C9 -2.069 1.118 -2.648
C10 -3.871 -0.869 -1.605
C11 -5.625 -1.697 -3.574
N12 -6.951 -2.294 -5.204
H13 3.030 -4.052 2.876
H14 0.550 -4.319 0.682
H15 3.560 -3.294 -0.325
H16 3.907 3.859 3.356
H17 5.680 1.890 1.328
H18 5.183 1.005 4.513
H19 -2.742 -0.730 3.970
H20 -0.326 -0.267 6.201
H21 -1.696 2.358 4.681
H22 0.451 3.883 -0.770
H23 -0.686 -0.238 -6.433
H24 -3.148 2.769 -3.253
H25 -2.821 -2.505 -0.931
H26 -4.954 -0.094 -0.033

Bonds of each atom but hydrogen, with their lengths:
C1: Si2 3.526, H13 2.064, H14 2.060, H15 2.062
Si2: C1 3.526, C3 3.518, C4 3.531, C5 3.579
C3: Si2 3.518, H16 2.062, H17 2.061, H18 2.062
C4: Si2 3.531, H19 2.061, H20 2.062, H21 2.063
C5: Si2 3.579, C6 2.901, C9 2.940, H22 2.063
C6: C5 2.901, O7 2.271, N8 2.598
O7: C6 2.271
N8: C6 2.598, C9 2.761, H23 1.904
C9: C5 2.940, N8 2.761, C10 2.878, H24 2.063
C10: C9 2.878, C11 2.764, H25 2.057, H26 2.060
C11: C10 2.764, N12 2.184
N12: C11 2.184

Double bond: C6=O7
Triple bond: C11#N12

SMILES: C[Si](C)(C)[C@H]1C(=O)N[C@H]1CC#N